# Conformers (computed, isolated molecules, atoms numbered as in the SMILES, hydrogens last, ±0.1 kcal/mol)

## OCC/C=C\[C@@H]1C[C@H]1c1ccc(C(F)(F)F)cc1

{"conformer": "1", "shape": "H19-O1-C2-C3 58°; O1-C2-C3-C4 -62°; C2-C3-C4-C5 97°; C4-C5-C6-C7 126°; C7-C8-C9-C10 -68°", "energy_above_the_lowest_kcal_per_mol": 0.00}
{"conformer": "2", "shape": "H19-O1-C2-C3 -65°; O1-C2-C3-C4 176°; C2-C3-C4-C5 -98°; C4-C5-C6-C7 150°; C7-C8-C9-C10 26°", "energy_above_the_lowest_kcal_per_mol": 0.23}
{"conformer": "3", "shape": "H19-O1-C2-C3 49°; O1-C2-C3-C4 -50°; C2-C3-C4-C5 -61°; C4-C5-C6-C7 -170°; C7-C8-C9-C10 162°", "energy_above_the_lowest_kcal_per_mol": 0.54}
{"conformer": "4", "shape": "H19-O1-C2-C3 -66°; O1-C2-C3-C4 59°; C2-C3-C4-C5 86°; C4-C5-C6-C7 -149°; C7-C8-C9-C10 152°", "energy_above_the_lowest_kcal_per_mol": 0.74}
{"conformer": "5", "shape": "H19-O1-C2-C3 -64°; O1-C2-C3-C4 -68°; C2-C3-C4-C5 87°; C4-C5-C6-C7 133°; C7-C8-C9-C10 32°", "energy_above_the_lowest_kcal_per_mol": 0.74}

## S[C@@H]1C[C@@H]1/C=C/[C@@H]1CO1

{"conformer": "1", "shape": "H10-S1-C2-C3 143°; C3-C4-C5-C6 24°; C5-C6-C7-C8 70°", "energy_above_the_lowest_kcal_per_mol": 0.00}
{"conformer": "2", "shape": "H10-S1-C2-C3 141°; C3-C4-C5-C6 152°; C5-C6-C7-C8 -34°", "energy_above_the_lowest_kcal_per_mol": 0.12}
{"conformer": "3", "shape": "H10-S1-C2-C3 -76°; C3-C4-C5-C6 22°; C5-C6-C7-C8 68°", "energy_above_the_lowest_kcal_per_mol": 0.38}
{"conformer": "4", "shape": "H10-S1-C2-C3 -70°; C3-C4-C5-C6 146°; C5-C6-C7-C8 -37°", "energy_above_the_lowest_kcal_per_mol": 0.76}
{"conformer": "5", "shape": "H10-S1-C2-C3 -86°; C3-C4-C5-C6 -127°; C5-C6-C7-C8 73°", "energy_above_the_lowest_kcal_per_mol": 2.01}

## S[C@@H]1C[C@@H]1/C=C/[C@H]1CO1

{"conformer": "1", "shape": "H10-S1-C2-C3 142°; C3-C4-C5-C6 145°; C5-C6-C7-C8 152°", "energy_above_the_lowest_kcal_per_mol": 0.00}
{"conformer": "2", "shape": "H10-S1-C2-C3 141°; C3-C4-C5-C6 149°; C5-C6-C7-C8 -68°", "energy_above_the_lowest_kcal_per_mol": 0.89}
{"conformer": "3", "shape": "H10-S1-C2-C3 -73°; C3-C4-C5-C6 148°; C5-C6-C7-C8 -66°", "energy_above_the_lowest_kcal_per_mol": 1.28}
{"conformer": "4", "shape": "H10-S1-C2-C3 143°; C3-C4-C5-C6 7°; C5-C6-C7-C8 149°", "energy_above_the_lowest_kcal_per_mol": 1.54}
{"conformer": "5", "shape": "H10-S1-C2-C3 142°; C3-C4-C5-C6 25°; C5-C6-C7-C8 -71°", "energy_above_the_lowest_kcal_per_mol": 2.27}